Vibrations (computed, isolated molecules, harmonic):

**N#Cc1ccc(CC(=O)Cc2ccncc2)cc1, C15H12N2O**

Harmonic vibrations (cm^-1): 18, 35, 52, 67, 78, 90, 126, 152, 224, 269, 305, 315, 366, 381, 408, 409, 444, 477, 530, 545, 548, 570, 643, 655, 677, 711, 741, 754, 805, 823, 842, 851, 858, 878, 886, 933, 973, 978, 984, 996, 1004, 1008, 1041, 1092, 1095, 1114, 1134, 1185, 1200, 1215, 1225, 1230, 1243, 1255, 1276, 1293, 1316, 1325, 1355, 1370, 1446, 1446, 1469, 1478, 1531, 1546, 1610, 1612, 1646, 1658, 1767, 2280, 3046, 3060, 3118, 3120, 3167, 3174, 3185, 3188, 3191, 3191, 3210, 3212
Zero-point energy: 146.8 kcal/mol
Entropy at 298.15 K (vibrations below 60 cm^-1 counted as 60): 521.9 J/(mol K)
Rotational constants (GHz): 0.611, 0.363, 0.268

**NC(=O)CC(=O)CB(O)O, C4H8BNO4**

Harmonic vibrations (cm^-1): 24, 66, 86, 116, 171, 185, 282, 379, 428, 442, 452, 499, 508, 559, 590, 615, 624, 722, 798, 834, 852, 891, 933, 974, 1044, 1088, 1118, 1146, 1168, 1214, 1241, 1311, 1358, 1413, 1444, 1454, 1488, 1641, 1743, 1762, 3024, 3082, 3123, 3151, 3547, 3587, 3718, 3851
Zero-point energy: 86.8 kcal/mol
Entropy at 298.15 K (vibrations below 60 cm^-1 counted as 60): 422.2 J/(mol K)
Rotational constants (GHz): 2.206, 0.891, 0.695

**NC(=O)CC(=O)CC1CCC1, C8H13NO2**

Harmonic vibrations (cm^-1): 36, 44, 60, 79, 125, 178, 198, 298, 371, 402, 407, 454, 529, 539, 575, 601, 667, 709, 775, 791, 869, 871, 909, 920, 940, 965, 977, 988, 1056, 1074, 1121, 1135, 1172, 1192, 1209, 1236, 1259, 1267, 1271, 1278, 1293, 1309, 1324, 1373, 1399, 1473, 1479, 1483, 1491, 1518, 1631, 1754, 1772, 3037, 3053, 3055, 3062, 3074, 3077, 3109, 3117, 3119, 3137, 3159, 3566, 3709
Zero-point energy: 128.8 kcal/mol
Entropy at 298.15 K (vibrations below 60 cm^-1 counted as 60): 444.9 J/(mol K)
Rotational constants (GHz): 1.633, 0.762, 0.641

**NC(=O)CC(=O)CCc1ccccc1, C11H13NO2**

Harmonic vibrations (cm^-1): 35, 46, 58, 76, 84, 124, 175, 194, 304, 353, 376, 409, 410, 480, 496, 503, 528, 542, 580, 626, 629, 711, 717, 759, 776, 806, 860, 862, 922, 941, 977, 982, 990, 1007, 1019, 1033, 1050, 1078, 1105, 1153, 1171, 1187, 1200, 1211, 1228, 1236, 1276, 1331, 1357, 1369, 1375, 1403, 1471, 1475, 1484, 1494, 1533, 1630, 1639, 1653, 1758, 1777, 3037, 3058, 3084, 3091, 3115, 3155, 3172, 3177, 3187, 3196, 3205, 3575, 3700
Zero-point energy: 139.8 kcal/mol
Entropy at 298.15 K (vibrations below 60 cm^-1 counted as 60): 480.1 J/(mol K)
Rotational constants (GHz): 0.965, 0.635, 0.524

**NC(=O)CC(=O)COS(=O)(=O)O, C4H7NO6S**

Harmonic vibrations (cm^-1): 49, 75, 84, 141, 178, 211, 223, 290, 353, 383, 403, 472, 498, 510, 512, 553, 559, 575, 614, 633, 706, 768, 850, 878, 882, 953, 972, 1015, 1081, 1122, 1165, 1222, 1229, 1287, 1332, 1360, 1371, 1422, 1470, 1476, 1481, 1639, 1733, 1780, 3008, 3079, 3081, 3147, 3166, 3570, 3705
Zero-point energy: 84.7 kcal/mol
Entropy at 298.15 K (vibrations below 60 cm^-1 counted as 60): 440.0 J/(mol K)
Rotational constants (GHz): 1.337, 0.757, 0.582

**NC(=O)CC(=O)CS, C4H7NO2S**

Harmonic vibrations (cm^-1): 22, 47, 93, 185, 224, 270, 364, 380, 442, 497, 538, 579, 623, 719, 733, 815, 876, 899, 952, 1017, 1117, 1145, 1200, 1226, 1263, 1370, 1381, 1437, 1467, 1620, 1756, 1771, 2703, 3038, 3080, 3134, 3156, 3555, 3709
Zero-point energy: 70.6 kcal/mol
Entropy at 298.15 K (vibrations below 60 cm^-1 counted as 60): 397.0 J/(mol K)
Rotational constants (GHz): 2.899, 0.963, 0.823